Tree of single atoms of Al, Cl and H, Al4H4Cl4, calculated:

Start (Å):
Cl (0.06, -0.01, -0.15); H (0.03, 1.61, 0.06); Al (-0.01, 3.20, -0.02); Cl (-0.19, 4.74, -0.04); H (0.00, 6.34, -0.02); Al (0.04, 7.82, -0.06); Cl (-3.34, 3.36, 0.09); H (-1.67, 2.85, 0.03); Al (1.65, 2.81, -0.02); Cl (3.35, 3.39, -0.03); H (-2.23, 6.18, 0.09); Al (2.17, 6.15, 0.08)

Relaxed: Al3H2Cl, 2 HCl and AlCl
Energy released: 2350 kJ/mol, ±2%

Relaxed positions (Å):
Cl (-0.71, 0.17, 0.03); H (0.33, 0.80, -0.41); Al (-1.18, 4.07, -0.74); Cl (-1.71, 6.22, -0.25); H (0.99, 6.63, 1.05); Al (0.66, 6.44, -0.64); Cl (-2.86, 2.88, 1.32); H (-2.16, 1.83, 1.05); Al (1.27, 3.79, -0.02); Cl (2.13, 2.14, -1.08); H (0.63, 7.81, -1.42); Al (2.48, 5.67, 1.11)

Heated to 2200 K, 1.5 ps at each temperature: Al4H2Cl2 and 2 HCl (hydrogen chloride)